Conformers of CO[C@@H]1C[C@H](S(C)(=O)=O)C(=O)O1 (computed, isolated molecules, atoms numbered as in the SMILES, hydrogens last, machine-learned potential, ±0.1 kcal/mol):

conformer,shape,relative energy (kcal/mol)
1,C1-O2-C3-C4 -175°; C4-C5-S6-C7 -179°,0.00
2,C1-O2-C3-C4 -179°; C4-C5-S6-C7 175°,0.03
3,C1-O2-C3-C4 -178°; C4-C5-S6-C7 -85°,0.87
4,C1-O2-C3-C4 65°; C4-C5-S6-C7 180°,1.00
5,C1-O2-C3-C4 62°; C4-C5-S6-C7 179°,1.02